Calculated positions (Å), a relaxed molecule. Atoms in the order of the SMILES, hydrogens last

**C#CC/C(=N\C)OC**

Positions:
C1 -1.50 2.73 0.13
C2 -0.85 1.90 -0.46
C3 -0.07 0.88 -1.15
C4 0.46 -0.17 -0.20
N5 -0.17 -1.15 0.29
C6 -1.57 -1.32 -0.09
O7 1.75 0.06 0.10
C8 2.32 -0.85 1.04
H9 -2.07 3.47 0.64
H10 0.78 1.35 -1.65
H11 -0.69 0.41 -1.91
H12 -1.67 -1.60 -1.14
H13 -2.15 -0.41 0.09
H14 -2.00 -2.12 0.51
H15 3.34 -0.51 1.18
H16 2.30 -1.86 0.65
H17 1.77 -0.82 1.98